**Proton affinities, calculated (isolated molecules, 298.15 K, from a machine-learned potential, ±0.5 kcal/mol)**

**CC(C)c1cccc(C=CCC(=O)O)c1**

{"ion_formed": "CC(C)c1cccc(C=CCC(O)=[OH+])c1", "atom": "O", "proton_affinity_kcal_per_mol": 201.6}
{"ion_formed": "CC(C)c1cccc(C=CCC(=O)[OH2+])c1", "atom": "O", "proton_affinity_kcal_per_mol": 184.0}

**O=C(O)Cc1cccnc1F**

{"ion_formed": "O=C(O)Cc1ccc[nH+]c1F", "atom": "N", "proton_affinity_kcal_per_mol": 214.7}
{"ion_formed": "OC(=[OH+])Cc1cccnc1F", "atom": "O", "proton_affinity_kcal_per_mol": 194.3}

**Nc1cnc[nH]1**

{"ion_formed": "Nc1c[nH+]c[nH]1", "atom": "N", "proton_affinity_kcal_per_mol": 230.2}
{"ion_formed": "[NH3+]c1cnc[nH]1", "atom": "N", "proton_affinity_kcal_per_mol": 199.4}